Conformers of CC(C)(C)/C=C\CC(C)(C)C, calculated (isolated molecules, atoms numbered as in the SMILES, hydrogens last, ±0.1 kcal/mol)

{"conformer": "1", "shape": "C1-C2-C5-C6 -179°; C5-C6-C7-C8 125°; C6-C7-C8-C9 -61°", "energy_above_the_lowest_kcal_per_mol": 0.00}
{"conformer": "2", "shape": "C1-C2-C5-C6 7°; C5-C6-C7-C8 112°; C6-C7-C8-C9 -64°", "energy_above_the_lowest_kcal_per_mol": 0.30}
{"conformer": "3", "shape": "C1-C2-C5-C6 0°; C5-C6-C7-C8 179°; C6-C7-C8-C9 61°", "energy_above_the_lowest_kcal_per_mol": 1.45}